**Computed geometry of CC(=O)N[C@](O)(c1ccns1)[C@H]1[C@H]2CCS[C@H]21, C11H14N2O2S2 (isolated molecules, Å, at the energy minimum)**

Rotational constants (GHz): 0.642, 0.309, 0.263

31
C11H14N2O2S2
H -1.1855 2.5544 1.4974
H 0.2319 2.3333 -0.3885
H 2.0716 0.5448 -2.9710
H 0.1437 -1.5599 3.0138
C 0.4769 -3.6030 2.1998
C 0.2764 -2.2010 2.1576
S -1.4290 1.7600 -2.0392
H -2.5492 3.1189 0.5191
C 0.2921 -1.7616 0.8618
C 2.7650 0.1226 -2.2465
C -2.1944 0.5308 -0.9915
O 0.4633 0.5758 1.3114
O 2.7760 -0.2205 0.1244
H -1.9864 -1.1060 0.3853
H -3.2079 0.8453 0.9769
H 3.6232 0.7759 -2.1225
H 3.1176 -0.8377 -2.6206
C -1.7146 2.4173 0.5570
H -0.7296 3.7354 -0.8879
N 0.7660 -0.1986 -0.9093
H 1.4210 0.4318 1.3841
C -2.2964 1.0274 0.4253
N 0.6280 -4.2163 1.0417
H 0.5195 -4.1951 3.1031
H 0.2564 0.1859 -1.6937
C 0.0433 -0.3585 0.3470
C 2.1234 -0.1007 -0.9045
S 0.5425 -3.0996 -0.1653
H -3.0107 0.0121 -1.4715
C -1.4632 -0.1965 0.1222
C -0.7708 2.6838 -0.6156